Bond dissociation enthalpy by substituent, computed (isolated molecules, 298.15 K, ±0.02 eV):

substituent: molecule | product | bond dissociation enthalpy (eV)
- 2-oxopropyl: CC(=O)CC(N)(O)CCCl | CC(=O)CC(N)([O])CCCl + [H] | 4.732
- 4-pyridyl: NC(O)(CCCl)c1ccncc1 | NC([O])(CCCl)c1ccncc1 + [H] | 4.597
- difluoromethyl: NC(O)(CCCl)C(F)F | NC([O])(CCCl)C(F)F + [H] | 4.645
- 4-methoxyphenyl: COc1ccc(C(N)(O)CCCl)cc1 | COc1ccc(C(N)([O])CCCl)cc1 + [H] | 4.615
- H: NC(O)CCCl | NC([O])CCCl + [H] | 4.625